**Geometry (computed, isolated molecules, Å, at the energy minimum)**

39
C13H21F3O2
H 0.2512 1.7644 1.4841
H -2.6290 1.0283 1.1515
C -0.2101 -1.0791 2.5162
O -1.1204 2.6052 0.1846
F -0.3321 4.1315 1.5984
H 2.6761 -2.2695 -2.1215
H 0.0219 -2.2252 0.7121
C -0.5640 1.4253 0.8447
C 0.6087 -1.5171 1.3029
C -0.8695 -0.2730 -2.5442
F -1.0001 4.6840 -0.3754
H -0.3184 -1.9412 3.1766
H -1.7032 -0.8267 -2.9791
H 1.4848 -2.0683 1.6567
C 0.0210 0.5065 -0.2329
H -0.8779 0.7227 -2.9947
C 1.8700 -2.1141 -1.3944
H -1.7704 1.5479 2.5763
C -0.4160 3.7239 0.3222
H -1.2743 -1.1787 -0.6545
H 1.2680 -0.2667 -2.8017
H 1.8302 -2.9958 -0.7562
C 1.1145 -0.3831 0.4147
O 0.6175 -2.0797 -2.0470
H -2.0223 0.3845 -0.8908
C -1.6068 -0.5661 2.1684
H 0.4229 -1.3059 -3.9401
H -2.0290 -1.2215 1.4051
H 0.5560 1.1867 -0.9037
H -2.2530 -0.6674 3.0412
C -1.0978 -0.1768 -1.0381
H 2.4951 -0.0491 -1.2021
C 0.4350 -0.9634 -2.9026
H 1.6562 0.3023 1.0784
H 3.0821 -1.1384 0.0219
C -1.7018 0.8907 1.7077
F 0.8507 3.6077 -0.1120
C 2.1929 -0.8792 -0.5607
H 0.3416 -0.3256 3.0877
SMILES: FC(F)(F)O[C@H]1CCCC[C@H]2CCOCCC[C@H]21